**Geometry and vibrations, computed (isolated molecules, Å, at the energy minimum)**

C/C(=C/CN)B(O)O, C4H10BNO2:

18
C/C(=C/CN)B(O)O C4H10BNO2
C -1.89 1.39 0.17
C -0.72 0.47 -0.06
C 0.52 0.99 -0.19
C 1.78 0.21 -0.45
N 2.10 -0.67 0.69
B -1.04 -1.07 -0.18
O -0.17 -2.07 0.10
O -2.31 -1.39 -0.59
H -1.57 2.44 0.21
H -2.62 1.27 -0.63
H -2.40 1.15 1.10
H 0.64 2.07 -0.12
H 1.66 -0.43 -1.32
H 2.59 0.91 -0.66
H 3.02 -1.09 0.57
H 2.14 -0.13 1.55
H 0.68 -1.73 0.44
H -2.42 -2.34 -0.63

Vibrational wavenumbers, cm⁻¹: 74, 134, 162, 189, 236, 254, 284, 345, 377, 456, 459, 589, 620, 669, 706, 847, 881, 928, 1002, 1019, 1033, 1056, 1063, 1113, 1152, 1192, 1235, 1316, 1343, 1410, 1423, 1432, 1447, 1484, 1499, 1528, 1643, 1680, 3031, 3032, 3075, 3100, 3115, 3123, 3368, 3496, 3585, 3855
Zero-point energy: 95.9 kcal/mol
Entropy at 298.15 K (vibrations below 60 cm^-1 counted as 60): 385.0 J/(mol K)
Rotational constants (GHz): 2.710, 1.609, 1.095

C/C(=C\CN)B(O)O, C4H10BNO2:

18
C/C(=C\CN)B(O)O C4H10BNO2
C -1.09 -0.06 -1.47
C -0.00 0.41 -0.54
C 0.10 0.01 0.74
C -0.78 -0.93 1.50
N 0.06 -1.87 2.26
B 1.05 1.41 -1.13
O 1.00 1.66 -2.47
O 2.01 2.05 -0.40
H -1.79 0.75 -1.67
H -1.66 -0.90 -1.08
H -0.67 -0.34 -2.43
H 0.92 0.38 1.35
H -1.36 -0.36 2.23
H -1.49 -1.42 0.84
H 0.56 -2.48 1.62
H -0.52 -2.46 2.84
H 1.68 2.29 -2.73
H 1.98 1.85 0.53

Vibrational wavenumbers, cm⁻¹: 20, 48, 83, 121, 175, 263, 297, 349, 357, 407, 491, 506, 531, 600, 678, 734, 834, 873, 934, 981, 1017, 1034, 1046, 1058, 1124, 1171, 1187, 1302, 1365, 1399, 1405, 1422, 1430, 1490, 1496, 1513, 1659, 1696, 3026, 3044, 3060, 3106, 3111, 3136, 3503, 3591, 3857, 3891
Zero-point energy: 95.0 kcal/mol
Entropy at 298.15 K (vibrations below 60 cm^-1 counted as 60): 409.2 J/(mol K)
Rotational constants (GHz): 3.602, 1.049, 0.851

C/C(=C/CN)C1CC1, C7H13N:

21
C/C(=C/CN)C1CC1 C7H13N
C -2.05 -0.88 0.84
C -0.83 -0.46 0.07
C 0.10 -1.35 -0.29
C 1.32 -1.10 -1.11
N 2.52 -1.47 -0.34
C -0.78 0.99 -0.27
C 0.45 1.83 -0.06
C -0.75 2.01 0.84
H -2.95 -0.65 0.27
H -2.13 -0.33 1.78
H -2.04 -1.95 1.05
H -0.03 -2.38 0.04
H 1.29 -1.76 -1.98
H 1.33 -0.08 -1.47
H 3.35 -1.33 -0.89
H 2.60 -0.88 0.48
H -1.39 1.27 -1.12
H 1.31 1.35 0.37
H 0.67 2.61 -0.78
H -1.34 2.91 0.73
H -0.66 1.64 1.85

Vibrational wavenumbers, cm⁻¹: 54, 95, 142, 194, 211, 249, 255, 321, 386, 437, 555, 582, 712, 796, 826, 838, 877, 908, 935, 967, 1036, 1042, 1058, 1061, 1083, 1114, 1133, 1141, 1172, 1205, 1211, 1235, 1307, 1346, 1412, 1416, 1437, 1471, 1487, 1498, 1515, 1522, 1652, 1721, 3027, 3032, 3065, 3087, 3125, 3134, 3141, 3145, 3147, 3227, 3241, 3497, 3587
Zero-point energy: 118.8 kcal/mol
Entropy at 298.15 K (vibrations below 60 cm^-1 counted as 60): 391.7 J/(mol K)
Rotational constants (GHz): 2.727, 1.481, 1.071

C/C(=C\CN)C1CC1, C7H13N:

21
C/C(=C\CN)C1CC1 C7H13N
C -1.71 -0.56 -0.56
C -0.29 -0.20 -0.26
C 0.18 0.13 0.95
C -0.58 0.20 2.24
N -0.20 -0.82 3.23
C 0.60 -0.25 -1.45
C 0.63 0.93 -2.40
C 1.84 0.59 -1.57
H -2.35 -0.59 0.32
H -1.75 -1.54 -1.04
H -2.14 0.15 -1.27
H 1.24 0.34 1.04
H -1.65 0.12 2.07
H -0.42 1.18 2.71
H -0.26 -1.73 2.80
H 0.77 -0.70 3.49
H 0.64 -1.21 -1.94
H 0.06 1.80 -2.10
H 0.66 0.74 -3.46
H 2.07 1.26 -0.75
H 2.69 0.16 -2.07

Vibrational wavenumbers, cm⁻¹: 46, 74, 111, 152, 194, 233, 257, 329, 426, 479, 515, 553, 723, 792, 831, 866, 876, 914, 926, 938, 1009, 1048, 1050, 1079, 1081, 1092, 1115, 1134, 1174, 1204, 1221, 1254, 1338, 1385, 1389, 1412, 1429, 1471, 1489, 1492, 1511, 1515, 1664, 1720, 3032, 3052, 3086, 3109, 3136, 3136, 3143, 3146, 3154, 3231, 3245, 3489, 3573
Zero-point energy: 118.7 kcal/mol
Entropy at 298.15 K (vibrations below 60 cm^-1 counted as 60): 398.5 J/(mol K)
Rotational constants (GHz): 3.893, 1.082, 0.926